Conformers of N#Cc1ccccc1C=O (calculated, isolated molecules, atoms numbered as in the SMILES, hydrogens last, from a machine-learned potential, ±0.004 eV):

conformer: shape | energy above the lowest (eV)
- 1: C7-C8-C9-O10 0° | 0.000
- 2: C7-C8-C9-O10 179° | 0.098

15
N#Cc1ccccc1C=O conformer 1, 0.000 eV
N -2.981 0.595 1.714
C -1.956 0.329 1.244
C -0.682 -0.014 0.675
C 0.174 -0.848 1.396
C 1.406 -1.192 0.859
C 1.788 -0.709 -0.391
C 0.937 0.120 -1.105
C -0.303 0.475 -0.581
C -1.202 1.363 -1.363
O -0.907 1.799 -2.452
H -0.133 -1.218 2.363
H 2.069 -1.838 1.416
H 2.749 -0.981 -0.804
H 1.209 0.509 -2.076
H -2.168 1.608 -0.895

15
N#Cc1ccccc1C=O conformer 2, 0.098 eV
N 1.615 2.393 2.021
C 1.106 1.587 1.365
C 0.599 0.486 0.593
C 1.327 -0.702 0.616
C 0.892 -1.807 -0.108
C -0.273 -1.734 -0.861
C -0.999 -0.549 -0.887
C -0.578 0.565 -0.168
C -1.406 1.792 -0.244
O -1.169 2.819 0.342
H 2.232 -0.753 1.204
H 1.464 -2.722 -0.080
H -0.613 -2.592 -1.422
H -1.907 -0.480 -1.471
H -2.290 1.698 -0.899